# Isomers of C13H15ClN2O4S (calculated, gas phase, 298.15 K, ±0.3 kcal/mol)

isomer	enthalpy above the lowest of these (kcal/mol)
O=C(OCO[C@H]1SCN[C@H]2OCC[C@@H]21)c1cncc(Cl)c1	2.0
O=C(OCO[C@H]1SCN[C@H]2OCC[C@H]21)c1cncc(Cl)c1	1.0
O=C(OCO[C@H]1SCN[C@@H]2OCC[C@H]12)c1cncc(Cl)c1	0.2
O=C(OCO[C@H]1SCN[C@@H]2OCC[C@@H]12)c1cncc(Cl)c1	0.0